# Cube of single atoms of S, S19, computed

Start (Å):
S 0.02 -0.01 0.05
S 1.91 0.02 0.03
S 3.76 -0.06 0.02
S 3.89 1.55 -0.05
S 3.82 3.49 -0.08
S 2.43 3.98 -0.02
S 0.62 3.96 0.09
S 0.06 2.55 -0.09
S 0.10 0.01 2.86
S 2.67 -0.01 3.83
S 4.06 0.53 3.84
S 3.84 2.39 3.88
S 3.34 3.96 3.84
S 1.70 3.79 3.89
S -0.06 3.75 3.81
S -0.06 1.83 3.95
S 3.86 0.01 1.85
S 3.89 3.93 1.89
S -0.06 3.94 1.97

Relaxed: S7, 2 S3 and 3 S2
Energy released: 54.7 eV, ±2%


# Stick-man of single atoms of C and F, C9F10

Start (Å):
F (1.18, 0.06, 0.03); C (0.48, 0.98, -0.01); F (-0.62, 1.10, 0.06); C (-1.13, -0.04, -0.13); F (-0.64, -1.10, 0.08); C (0.70, -1.00, -0.00); F (0.09, -2.47, -0.01); C (-0.04, -3.72, 0.05); F (-0.06, -4.92, 0.01); C (-2.82, -1.55, -0.07); F (-1.78, -1.80, -0.04); C (2.01, -0.74, -0.06); F (2.92, 0.03, 0.10); C (-2.03, -7.87, 0.01); F (-1.50, -7.16, -0.04); C (-0.77, -6.22, -0.05); F (0.74, -6.17, -0.06); C (1.42, -7.06, -0.06); F (2.05, -8.09, -0.01)

Relaxed: C2F2, 3 CF2 (difluorocarbene), C2F, CF and C
Energy released: 9632 kJ/mol, ±2%

Heated to 2200 K, 1.5 ps at each temperature: C4F3, C2F2, 2 CF2 and CF